## Calculated vibrations (isolated molecules, harmonic)

### CP(C)[C@]12CCCC[C@H]1C2, C9H17P

Frequencies (harmonic, cm-1): 64, 83, 146, 187, 195, 212, 236, 247, 301, 334, 368, 369, 441, 467, 553, 644, 692, 725, 766, 812, 824, 841, 857, 886, 905, 912, 935, 952, 961, 976, 1008, 1053, 1083, 1096, 1118, 1138, 1175, 1213, 1221, 1287, 1289, 1312, 1314, 1328, 1365, 1374, 1386, 1392, 1418, 1464, 1468, 1477, 1479, 1486, 1493, 1498, 1500, 1513, 3018, 3022, 3025, 3026, 3028, 3028, 3064, 3072, 3078, 3083, 3110, 3114, 3122, 3123, 3124, 3139, 3213
Zero-point energy: 6.585 eV
Entropy at 298.15 K (vibrations below 60 cm^-1 counted as 60): 429.2 J/(mol K)
Rotational constants (GHz): 1.981, 0.803, 0.752

### CP(C)[C@]12CCCC[C@@H]1C2, C9H17P

Frequencies (harmonic, cm-1): 59, 130, 157, 197, 208, 220, 254, 280, 308, 334, 371, 413, 474, 504, 529, 590, 691, 723, 751, 781, 824, 827, 858, 864, 881, 891, 923, 945, 961, 974, 1002, 1030, 1054, 1081, 1122, 1163, 1169, 1188, 1234, 1260, 1276, 1312, 1318, 1328, 1330, 1359, 1364, 1381, 1462, 1465, 1470, 1480, 1482, 1488, 1496, 1499, 1507, 1514, 3016, 3023, 3024, 3031, 3045, 3048, 3056, 3067, 3074, 3097, 3104, 3111, 3111, 3125, 3129, 3132, 3229
Zero-point energy: 6.582 eV
Entropy at 298.15 K (vibrations below 60 cm^-1 counted as 60): 421.5 J/(mol K)
Rotational constants (GHz): 1.731, 0.957, 0.871

### C=C(C)[C@H](CCF)C(=O)O, C7H11FO2

Frequencies (harmonic, cm-1): 25, 51, 58, 112, 153, 172, 187, 233, 310, 380, 417, 458, 512, 541, 604, 646, 714, 745, 802, 875, 921, 925, 950, 1002, 1042, 1073, 1080, 1119, 1124, 1176, 1244, 1257, 1296, 1309, 1329, 1394, 1415, 1423, 1426, 1457, 1471, 1491, 1503, 1529, 1703, 1802, 3036, 3058, 3067, 3095, 3097, 3114, 3125, 3134, 3146, 3236, 3766
Zero-point energy: 4.732 eV
Entropy at 298.15 K (vibrations below 60 cm^-1 counted as 60): 438.0 J/(mol K)
Rotational constants (GHz): 1.524, 0.986, 0.821

### CC(C)(C)[C@H](Cl)CCc1ccccc1, C13H19Cl

Frequencies (harmonic, cm-1): 25, 34, 48, 65, 147, 172, 198, 228, 250, 258, 268, 317, 330, 358, 370, 384, 411, 426, 455, 496, 524, 582, 628, 676, 713, 764, 780, 789, 860, 865, 926, 948, 953, 958, 965, 975, 989, 1006, 1010, 1019, 1049, 1052, 1055, 1101, 1119, 1170, 1182, 1199, 1208, 1228, 1236, 1267, 1289, 1314, 1330, 1346, 1358, 1376, 1401, 1404, 1405, 1432, 1477, 1486, 1487, 1493, 1496, 1498, 1511, 1516, 1528, 1533, 1632, 1654, 3029, 3032, 3036, 3046, 3053, 3075, 3096, 3101, 3106, 3108, 3110, 3119, 3122, 3133, 3164, 3174, 3184, 3194, 3206
Zero-point energy: 7.878 eV
Entropy at 298.15 K (vibrations below 60 cm^-1 counted as 60): 503.1 J/(mol K)
Rotational constants (GHz): 1.001, 0.359, 0.335